# Calculated geometry (gas phase, Å, at the energy minimum)

40
C16H17N3O2S2
C -0.7202 -2.5856 0.2823
H -0.9076 0.1313 0.8954
C -0.5637 2.9756 -1.0559
H 0.3377 -2.7997 0.1251
O 0.0128 2.4687 0.1592
N -2.6563 0.6738 -3.8971
C -2.3117 -0.1361 -2.8818
C 3.1161 1.0656 1.2829
C -3.1785 -0.6571 -1.8850
H 1.9437 -1.9837 2.6291
H -4.2325 -0.4238 -1.9088
C -2.6331 -1.4536 -0.9204
N -0.2304 0.0908 -3.8736
O 1.5376 1.4046 -1.1005
H -0.6457 0.0118 2.6205
H -1.2333 -3.5493 0.3090
S 3.6144 -0.2857 2.4181
H -0.9257 2.1523 -1.6679
C 1.1110 -0.3447 1.4509
H 1.5061 -0.5451 3.5683
H 1.4046 -0.8784 0.5425
H 3.4637 0.8312 0.2778
H -1.9955 -1.8528 1.8578
C 1.5823 1.1061 1.2826
C 1.9159 -0.8960 2.6207
H -3.2748 -1.8671 -0.1528
C -0.9281 -1.8816 1.6313
C -0.3875 -1.2885 -1.8362
H -0.4655 -2.4808 2.4184
S -1.2980 0.9461 -4.7205
C -0.9201 -0.4667 -2.8644
H 0.6721 -1.5030 -1.8245
H -1.3825 3.6121 -0.7437
C -1.2333 -1.7692 -0.8739
H 0.1780 3.5398 -1.6138
C 3.6962 2.3421 1.6895
N 4.1353 3.3651 2.0037
C -0.3946 -0.4522 1.6627
H 1.2195 1.7086 2.1161
C 1.0715 1.6751 -0.0231
SMILES: COC(=O)[C@H]1[C@H](CCCc2ccc3nsnc3c2)CS[C@@H]1C#N